Reaction enthalpies from bond strengths, calculated (isolated molecules, 298.15 K, bond dissociation enthalpies in kJ/mol, ±2 kJ/mol)

CCC1CN(N)CCO1 + F → CCF + NN1CCOCC1: ΔH 62 kJ/mol
  broken: C-C in CCC1CN(N)CCO1 370, F-H in F 570
  formed: C-F in CCF 473, C-H in NN1CCOCC1 405

CC(=O)C(C)C#N + Cl → CC(=O)C(C#N)CCl + [H][H]: ΔH 78 kJ/mol
  broken: C-H in CC(=O)C(C)C#N 431, Cl-H in Cl 431
  formed: C-Cl in CC(=O)C(C#N)CCl 349, H-H in [H][H] 435

CC#CCC(O)C#N + [H][H] → C#CC + CC(O)C#N: ΔH -27 kJ/mol
  broken: C-C in CC#CCC(O)C#N 530, H-H in [H][H] 435
  formed: C-H in C#CC 558, C-H in CC(O)C#N 434

C#CCSCOC(C)=O + ClCl → CC(=O)OCSCCl + C#CCl: ΔH -51 kJ/mol
  broken: C-C in C#CCSCOC(C)=O 488, Cl-Cl in ClCl 242
  formed: C-Cl in CC(=O)OCSCCl 322, C-Cl in C#CCl 459